# Bonds broken and formed (computed, isolated molecules, 298.15 K, bond dissociation enthalpies in kJ/mol, machine-learned potential, ±3 kJ/mol)

N#Cc1ccc(-c2cccc(N)c2)cc1 + hydrogen sulfide, S → NS + (4-cyanophenyl)benzene, N#Cc1ccc(-c2ccccc2)cc1; broken N-C in N#Cc1ccc(-c2cccc(N)c2)cc1 437.6, S-H in hydrogen sulfide, S 380.5; formed N-S in NS 278.6, C-H in (4-cyanophenyl)benzene, N#Cc1ccc(-c2ccccc2)cc1 472.2; ΔH 818.1 - 750.8 = 67.3 kJ/mol